Proton affinities, calculated (gas phase, 298.15 K, ±0.02 eV)

**CC#CC1CCN1**

ion formed	atom	proton affinity (eV)
CC#CC1CC[NH2+]1	N	9.866

**CP(C)C1CNC1=O**

ion formed	atom	proton affinity (eV)
C[PH+](C)C1CNC1=O	P	9.749
CP(C)C1CNC1=[OH+]	O	9.041